## Electron affinities of radicals (computed, gas phase, 298.15 K, ±2 kJ/mol)

radical: anion | electron affinity (kJ/mol)
[O]CC1CCC(C2CC2)C1: [O-]CC1CCC(C2CC2)C1 | 190
[O]CC1CCC(CO)C1: [O-]CC1CCC(CO)C1 | 201
[O]CC1CCC(Cc2ccccc2)C1: [O-]CC1CCC(Cc2ccccc2)C1 | 203
[S]C1CCC(Cc2ccccc2)C1: [S-]C1CCC(Cc2ccccc2)C1 | 209
[S]C1CCC(Cl)C1: [S-]C1CCC(Cl)C1 | 230
[S]C1CCC(S)C1: [S-]C1CCC(S)C1 | 234